**Conformers (computed, isolated molecules, atoms numbered as in the SMILES, hydrogens last, ±0.1 kcal/mol)**

**CP(C)[C@H]1CC[C@H](CCO)C[C@@H]1CCc1ccnc2c1CCC2**

conformer: shape, relative energy (kcal/mol)
1: C1-P2-C4-C5 -51°; C6-C7-C8-C9 -70°; C7-C8-C9-O10 -85°; C8-C9-O10-H40 158°; C11-C12-C13-C14 -77°; P2 on C4 equatorial; C8 on C7 equatorial; C13 on C12 equatorial; hydrogen bond O10-H···N18 2.27 Å, 0.00
2: C1-P2-C4-C5 41°; C6-C7-C8-C9 175°; C7-C8-C9-O10 -57°; C8-C9-O10-H40 -64°; C11-C12-C13-C14 -71°; P2 on C4 equatorial; C8 on C7 equatorial; C13 on C12 equatorial, 1.19
3: C1-P2-C4-C5 42°; C6-C7-C8-C9 177°; C7-C8-C9-O10 -62°; C8-C9-O10-H40 66°; C11-C12-C13-C14 -71°; P2 on C4 equatorial; C8 on C7 equatorial; C13 on C12 equatorial, 1.46
4: C1-P2-C4-C5 -58°; C6-C7-C8-C9 67°; C7-C8-C9-O10 -72°; C8-C9-O10-H40 -63°; C11-C12-C13-C14 -70°; P2 on C4 equatorial; C8 on C7 equatorial; C13 on C12 equatorial, 2.43
5: C1-P2-C4-C5 -50°; C6-C7-C8-C9 64°; C7-C8-C9-O10 173°; C8-C9-O10-H40 62°; C11-C12-C13-C14 66°; P2 on C4 equatorial; C8 on C7 equatorial; C13 on C12 equatorial, 2.49

**CP(C)[C@H]1CC[C@@H](CCO)C[C@H]1CCc1ccnc2c1CCC2**

1: C1-P2-C4-C5 146°; C6-C7-C8-C9 -61°; C7-C8-C9-O10 -61°; C8-C9-O10-H40 67°; C11-C12-C13-C14 -73°; P2 on C4 axial; C8 on C7 equatorial; C13 on C12 equatorial, 0.00
2: C1-P2-C4-C5 145°; C6-C7-C8-C9 -177°; C7-C8-C9-O10 56°; C8-C9-O10-H40 63°; C11-C12-C13-C14 -170°; P2 on C4 axial; C8 on C7 equatorial; C13 on C12 equatorial, 0.99
3: C1-P2-C4-C5 44°; C6-C7-C8-C9 -67°; C7-C8-C9-O10 72°; C8-C9-O10-H40 61°; C11-C12-C13-C14 -66°; P2 on C4 axial; C8 on C7 equatorial; C13 on C12 equatorial, 1.30
4: C1-P2-C4-C5 145°; C6-C7-C8-C9 -63°; C7-C8-C9-O10 -173°; C8-C9-O10-H40 -61°; C11-C12-C13-C14 -169°; P2 on C4 axial; C8 on C7 equatorial; C13 on C12 equatorial, 1.47
5: C1-P2-C4-C5 145°; C6-C7-C8-C9 -170°; C7-C8-C9-O10 -76°; C8-C9-O10-H40 -175°; C11-C12-C13-C14 -169°; P2 on C4 axial; C8 on C7 equatorial; C13 on C12 equatorial, 2.13

**C=CC[C@H]1C(=O)N[C@H]1Cc1ccccc1**

1: C1-C2-C3-C4 2°; C2-C3-C4-C5 -179°; N7-C8-C9-C10 -68°; C8-C9-C10-C11 93°, 0.00
2: C1-C2-C3-C4 123°; C2-C3-C4-C5 73°; N7-C8-C9-C10 -68°; C8-C9-C10-C11 -85°, 0.39
3: C1-C2-C3-C4 -116°; C2-C3-C4-C5 -178°; N7-C8-C9-C10 -65°; C8-C9-C10-C11 -84°, 0.76
4: C1-C2-C3-C4 -15°; C2-C3-C4-C5 80°; N7-C8-C9-C10 -66°; C8-C9-C10-C11 -81°, 1.16
5: C1-C2-C3-C4 123°; C2-C3-C4-C5 71°; N7-C8-C9-C10 179°; C8-C9-C10-C11 -116°, 1.22

**C=CC[C@H]1C(=O)N[C@@H]1Cc1ccccc1**

1: C1-C2-C3-C4 116°; C2-C3-C4-C5 -174°; N7-C8-C9-C10 -174°; C8-C9-C10-C11 99°, 0.00
2: C1-C2-C3-C4 -118°; C2-C3-C4-C5 -47°; N7-C8-C9-C10 66°; C8-C9-C10-C11 -93°, 0.19
3: C1-C2-C3-C4 123°; C2-C3-C4-C5 72°; N7-C8-C9-C10 67°; C8-C9-C10-C11 -94°, 0.68
4: C1-C2-C3-C4 120°; C2-C3-C4-C5 72°; N7-C8-C9-C10 -172°; C8-C9-C10-C11 -82°, 0.70
5: C1-C2-C3-C4 -117°; C2-C3-C4-C5 -170°; N7-C8-C9-C10 66°; C8-C9-C10-C11 -94°, 0.72

**FC(F)(F)O[C@H](Cl)CCc1ccccc1**

1: F1-C2-O5-C6 -63°; C2-O5-C6-Cl7 -95°; O5-C6-C8-C9 -178°; C6-C8-C9-C10 58°; C8-C9-C10-C11 72°, 0.00
2: F1-C2-O5-C6 178°; C2-O5-C6-Cl7 -94°; O5-C6-C8-C9 -65°; C6-C8-C9-C10 -178°; C8-C9-C10-C11 -85°, 0.92
3: F1-C2-O5-C6 178°; C2-O5-C6-Cl7 -94°; O5-C6-C8-C9 57°; C6-C8-C9-C10 -178°; C8-C9-C10-C11 -88°, 1.09
4: F1-C2-O5-C6 -62°; C2-O5-C6-Cl7 -93°; O5-C6-C8-C9 -177°; C6-C8-C9-C10 180°; C8-C9-C10-C11 88°, 1.22

**O=C1O[C@H](C2CC2)C[C@@H]1Cc1ccccc1**

1: O3-C4-C5-C6 152°; C8-C9-C10-C11 -49°; C9-C10-C11-C12 -82°, 0.00
2: O3-C4-C5-C6 32°; C8-C9-C10-C11 -50°; C9-C10-C11-C12 97°, 0.06
3: O3-C4-C5-C6 -75°; C8-C9-C10-C11 -50°; C9-C10-C11-C12 -79°, 0.31
4: O3-C4-C5-C6 83°; C8-C9-C10-C11 65°; C9-C10-C11-C12 79°, 0.44
5: O3-C4-C5-C6 34°; C8-C9-C10-C11 64°; C9-C10-C11-C12 -100°, 0.68